Conformers of N#Cc1ccc([C@@H]2C(=O)NC(=O)[C@@H]2Cl)cc1, computed (isolated molecules, atoms numbered as in the SMILES, hydrogens last, ±0.1 kcal/mol)

{"conformer": "1", "shape": "C5-C6-C7-C8 -151°", "delta_e_kcal_per_mol": 0.00}
{"conformer": "2", "shape": "C5-C6-C7-C8 49°", "delta_e_kcal_per_mol": 0.81}